Geometry, calculated (isolated molecules, Å, at the energy minimum):

17
C6H9NS
N -1.2346 2.5449 1.3267
H 1.0716 1.8895 -0.9972
H -0.6618 -1.8954 0.9577
C 0.4006 1.8064 -0.1562
C -0.4834 2.8235 0.2798
C 0.2932 0.6918 0.6343
H 0.1162 -1.5003 -1.9782
C 0.0818 -1.7811 0.1662
H 1.7748 -0.5126 -0.2564
H 0.6714 -2.6991 0.1553
S -0.8885 1.0135 1.8276
H -0.5838 3.7967 -0.1792
H 1.5308 -0.8328 1.4515
H -1.2586 -2.4409 -1.4019
C 1.0116 -0.6159 0.5169
H -1.2275 -0.6941 -1.1736
C -0.6139 -1.5944 -1.1732
SMILES: CCCc1ccns1

47
C17H24O5S
C 0.1308 1.7340 -2.2187
H -0.2039 -5.0169 2.1372
H -1.8437 -2.8809 -1.1808
H -1.4612 0.5626 3.7494
H -1.4011 4.4471 -3.5201
H 1.5252 -0.7026 0.1790
O 1.9637 0.6471 2.9841
C 0.0035 0.9253 1.2511
H -1.7180 1.5999 0.0915
H 0.7903 -2.7917 -0.9879
H -1.1047 2.8473 1.3109
H 1.4275 3.3882 1.2727
H -1.0110 -4.8957 -0.3008
H -1.0750 3.1558 -5.6057
H 0.8107 0.0400 -3.3291
C -0.9067 1.9828 0.6933
H 0.0352 0.9383 -5.5052
H 1.5404 3.5779 -0.4846
H -0.3726 -0.8492 3.5672
C -0.4482 0.1898 3.8740
H -2.0952 -4.3066 0.9407
H 2.5348 2.3715 0.3419
C -1.1511 -4.0994 0.4352
O 0.4220 2.5660 3.2713
C 0.4824 1.8316 0.1321
C -0.7395 2.7568 -4.6599
O 0.5931 1.1319 -1.0773
C -0.4900 2.9780 -2.2618
C -0.0052 -4.2078 1.4344
O -0.3470 -0.3818 1.0084
C -0.9212 3.4790 -3.4896
O 0.1954 -3.0355 2.2086
H 0.9272 -4.4487 0.9139
H -0.1157 0.3249 4.9010
C -0.1158 1.5124 -4.6019
S 0.6368 1.1924 2.9083
C -1.2638 -2.7448 -0.2672
C 1.5615 2.8592 0.3334
C 1.1748 -2.1695 1.6712
H -0.6395 3.5551 -1.3631
H -1.8349 -2.0603 0.3578
C 0.0604 -2.0639 -0.6209
C 0.6783 -1.2901 0.5382
H 2.0251 -2.7521 1.2953
H -0.1110 -1.3480 -1.4241
C 0.3192 1.0007 -3.3897
H 1.5377 -1.5501 2.4863
SMILES: C[C@]1(Oc2ccccc2)C[C@]1(O[C@@H]1CCCCOC1)S(C)(=O)=O

25
C8H14N2O
H -1.2208 -0.1244 3.6026
H -0.5338 -1.7916 -0.9833
C 0.8119 -0.3373 1.7461
C -0.9033 0.8195 0.3086
H 0.9608 -0.9745 2.6172
C -0.6728 -0.0969 1.5088
H -1.9838 -0.8349 -1.3357
C 1.4943 0.2383 -2.6003
H 0.8212 0.2326 -3.4571
N -0.3150 0.3156 -0.9249
H -0.7107 -0.9761 -2.5385
C 1.9403 -1.1270 -2.3347
H 1.2848 -0.8249 0.8933
N 2.2692 -2.2079 -2.0893
H -1.9756 0.9479 0.1415
O 1.3535 1.8575 -0.8681
H -0.4631 1.7958 0.4992
H -1.1554 -1.0590 1.3087
C -1.3345 0.5217 2.7331
C -0.9053 -0.8912 -1.4739
H 1.3282 0.6079 1.9182
H -2.4002 0.6873 2.5722
H -0.8748 1.4831 2.9681
H 2.3524 0.8599 -2.8379
C 0.8326 0.8788 -1.3739
SMILES: CC(C)CN(C)C(=O)CC#N

29
C10H18O
H 0.3426 -2.3494 2.2898
C 0.7216 1.4167 -1.2192
H -1.3073 0.6176 -0.9865
H 0.9242 0.4070 -3.1345
C 2.2256 1.1840 -0.9589
C -1.1945 -0.0994 2.5882
H 0.4247 2.4166 -0.8940
O 0.0886 -0.9615 -0.8693
H 2.4348 0.1169 -0.8939
H -1.5252 0.9017 2.3082
H 2.6998 2.7872 -2.3740
H -1.9151 -0.5098 3.2964
H -3.1381 -1.6441 1.2974
H 0.4999 2.1192 -3.3689
H -2.3437 -1.6380 -0.2816
H -0.5110 -3.0390 0.9047
C -2.4361 -1.1028 0.6628
H 3.2780 1.2184 -2.9641
C 2.5063 1.7158 -2.3818
C -1.0844 -1.0007 1.3606
H 2.6821 1.7010 -0.1177
H -1.3424 -2.8519 2.4554
C -0.0220 -0.4203 0.4526
H -2.8599 -0.1177 0.4666
C -0.2743 0.4207 -0.7166
H -0.2342 -0.0114 3.0988
C 1.0342 1.4147 -2.7353
C -0.6198 -2.3960 1.7779
H 0.9458 -0.2956 0.9367
SMILES: CC(C)(C)[C@H]1O[C@@H]1C1CCC1

21
C6H12N2S
C 0.0729 -0.4953 1.0132
H -1.1572 2.1161 0.6763
H -0.5730 -2.7730 -1.3000
H 0.8848 -2.5359 1.0328
C 0.0371 -1.9757 0.6411
S 1.7839 0.0867 0.8155
H -1.5078 1.8751 -1.0291
N -0.6019 -0.6407 -1.2419
H 1.0805 2.3205 1.4046
H -0.8791 -2.4154 1.0395
N 0.5015 2.1006 -0.5642
C -0.9019 0.0942 -0.0076
H 0.8133 1.6362 -1.4100
C -0.8208 1.6010 -0.2274
H -1.4372 -0.7619 -1.7943
H -0.2580 -0.3031 2.0331
H -1.9108 -0.1314 0.3697
C 0.0012 -1.9422 -0.8904
H 1.0107 -1.9951 -1.2961
H 2.4149 2.2853 0.2454
C 1.4469 1.8538 0.4899
SMILES: C1C[C@H]2SCNC[C@H]2N1

21
C6H12N2S
H -0.4117 2.6450 -1.1199
H -0.9189 2.5222 1.7005
H 0.7218 0.1281 1.3582
H -1.0200 -1.8900 -0.1114
H 0.8104 2.4655 0.1383
C -0.1116 -0.1228 0.6917
H 2.3178 -2.1189 -1.6565
H 0.6080 -1.8450 -2.0165
H -0.6421 0.2458 -1.3428
N -1.3196 0.5095 1.2121
H -2.1177 0.1093 0.7323
C -1.1999 1.9361 0.8273
N 1.0332 -2.1992 -0.0263
C -0.1846 -1.6294 0.5472
H -2.1626 2.3042 0.4786
S 1.7348 0.1643 -1.3380
C 1.4064 -1.6447 -1.3013
H 1.7989 -2.0949 0.6272
H -0.3680 -2.1028 1.5106
C 0.1303 0.5801 -0.6400
C -0.1050 2.0377 -0.2714
SMILES: C1C[C@H]2SCNC[C@@H]2N1